**Isomers (calculated, isolated molecules, 298.15 K)**

C14H19N3O3S (±0.9 kcal/mol)

isomer,ΔH relative to the lowest isomer listed (kcal/mol)
O=C(Oc1cccnc1O)[C@@H]1SCN[C@H]2CCNCC[C@H]21,0.0
CS(=O)(=O)c1cc(N)cc(NC(=O)[C@@H]2CC[C@@H]3C[C@@H]32)c1N,0.3
C[C@@H](c1cnnnc1)[C@@H]1CS[C@@H]2OCC[C@@H]2C[C@@H]1C(=O)O,36.0
N[C@@]12C[C@]13[C@@H](CCC[C@@H]3OCc1coc(/C=N/O)n1)CS2,65.2

C4H3N3 (±0.3 kcal/mol)

isomer,ΔH relative to the lowest isomer listed (kcal/mol)
C#Cc1ncn[nH]1,0.0
C#Cc1cn[nH]n1,12.9